# Bonds broken and formed (computed, isolated molecules, 298.15 K, bond dissociation enthalpies in kJ/mol, from a machine-learned potential, ±3 kJ/mol)

C=Cc1cccc2cc(C(C)=O)[nH]c12 + hydrogen chloride (Cl) → chloromethane (CCl) + C=Cc1cccc2cc(C=O)[nH]c12; broken C-C in C=Cc1cccc2cc(C(C)=O)[nH]c12 367.4, Cl-H in hydrogen chloride (Cl) 431.1; formed C-Cl in chloromethane (CCl) 349.7, C-H in C=Cc1cccc2cc(C=O)[nH]c12 385.4; ΔH 798.5 - 735.1 = 63.4 kJ/mol